Acidities, computed (isolated molecules, 298.15 K, machine-learned potential, ±0.5 kcal/mol)

OCCCc1cccs1:

| ion formed | atom | deprotonation enthalpy (kcal/mol) |
| --- | --- | --- |
| [O-]CCCc1cccs1 | O | 370.4 |

SCCCCc1ccccc1:

| ion formed | atom | deprotonation enthalpy (kcal/mol) |
| --- | --- | --- |
| [S-]CCCCc1ccccc1 | S | 350.1 |

[N-]=[N+]=NC(=O)CCCCl:

| ion formed | atom | deprotonation enthalpy (kcal/mol) |
| --- | --- | --- |
| [N-]=[N+]=NC(=O)[CH-]CCCl | C | 348.5 |

[N-]=[N+]=NC(=O)CCC[N+](=O)[O-]:

| ion formed | atom | deprotonation enthalpy (kcal/mol) |
| --- | --- | --- |
| [N-]=[N+]=NC(=O)[CH-]CC[N+](=O)[O-] | C | 344.4 |
| [N-]=[N+]=NC(=O)CC[CH-][N+](=O)[O-] | C | 348.9 |